## Heats of reaction, computed (isolated molecules, 298.15 K, from a machine-learned potential, ±0.7 kcal/mol)

reaction: type | reaction enthalpy (kcal/mol) | ΔG (kcal/mol) | log10 K
- C=C(C)C1=CCCC1F + hydrogen chloride, Cl ⇌ C=C(C)C1C(F)CCC1Cl: addition of hydrogen chloride to the C=C bond | -8.1 | 2.8 | -2.1
- C=C(C)C1=CCCC1F + methane, C ⇌ C=CC1=CCCC1F + ethane, CC: exchange of groups with methane | 5.9 | 5.0 | -3.6
- C=CC(CC(C)=O)OC=C[SiH3] + hydrogen cyanide, C#N ⇌ C=CC(CC(C)(O)C#N)OC=C[SiH3]: addition of hydrogen cyanide to the carbonyl group | -12.3 | 0.2 | -0.1
- C=CC(CC(C)=O)OC=C[SiH3] + methanol, CO ⇌ C=CC(CC(C)(O)OC)OC=C[SiH3]: addition of methanol to the carbonyl group | -9.3 | 4.2 | -3.1
- CC(=O)OC1NC(=O)C1C(C)C + chlorine, ClCl ⇌ CC(=O)OC1NC(=O)C1C(C)CCl + hydrogen chloride, Cl: chlorination of a saturated carbon | -28.1 | -27.1 | 19.9
- CC(=O)OC1NC(=O)C1C(C)C + water, O ⇌ acetic acid, CC(=O)O + CC(C)C1C(=O)NC1O: hydrolysis of the C(=O)-O bond | 2.9 | 1.5 | -1.1
- CC(C)c1cccc(NCCO)c1 + nitric acid, O[N+](=O)[O-] ⇌ CC(C)c1cccc(NCCO)c1[N+](=O)[O-] + water, O: nitration of the aromatic ring with nitric acid | -28.4 | -26.8 | 19.6
- CC(C)c1cccc(NCCO)c1 ⇌ C=CNc1cccc(C(C)C)c1 + water, O: loss of water | 5.2 | -6.8 | 5.0
- CC(=O)Oc1ccc(C)cn1 + chlorine, ClCl ⇌ CC(=O)Oc1ccc(CCl)cn1 + hydrogen chloride, Cl: chlorination of a saturated carbon | -26.5 | -25.6 | 18.7
- CC(=O)Oc1ccc(C)cn1 + nitric acid, O[N+](=O)[O-] ⇌ CC(=O)Oc1ccc(C)c([N+](=O)[O-])n1 + water, O: nitration of the aromatic ring with nitric acid | -26.9 | -24.7 | 18.1
- N#Cc1c[nH]c(-c2ccccc2)n1 + nitric acid, O[N+](=O)[O-] ⇌ N#Cc1c[nH]c(-c2ccc([N+](=O)[O-])cc2)n1 + water, O: nitration of the aromatic ring with nitric acid | -29.3 | -27.9 | 20.4
- N#Cc1c[nH]c(-c2ccccc2)n1 + chlorine, ClCl ⇌ N#Cc1c[nH]c(-c2cccc(Cl)c2)n1 + hydrogen chloride, Cl: chlorination of the aromatic ring | -28.9 | -28.3 | 20.7